Computed conformers (gas phase, atoms numbered as in the SMILES, hydrogens last, ±0.1 kcal/mol)

**ON[C@@H]1CSOCC[C@H]1COc1cc(C(F)(F)F)ncn1**

conformer  shape                                                                                                                                 ΔE (kcal/mol)
1          H22-O1-N2-C3 128°; O1-N2-C3-C4 -82°; C8-C9-C10-O11 -70°; C9-C10-O11-C12 -80°; C10-O11-C12-C13 179°                                    0.00
2          H22-O1-N2-C3 125°; O1-N2-C3-C4 -174°; C8-C9-C10-O11 -59°; C9-C10-O11-C12 178°; C10-O11-C12-C13 -179°; hydrogen bond N2-H···O6 2.16 Å  1.05
3          H22-O1-N2-C3 -124°; O1-N2-C3-C4 -59°; C8-C9-C10-O11 -54°; C9-C10-O11-C12 -81°; C10-O11-C12-C13 179°; hydrogen bond N2-H···O6 2.26 Å   1.18
4          H22-O1-N2-C3 -124°; O1-N2-C3-C4 65°; C8-C9-C10-O11 -78°; C9-C10-O11-C12 -79°; C10-O11-C12-C13 175°                                    1.42
5          H22-O1-N2-C3 -124°; O1-N2-C3-C4 70°; C8-C9-C10-O11 69°; C9-C10-O11-C12 -172°; C10-O11-C12-C13 179°                                    1.57

**ON[C@@H]1Cc2nnsc2C1**

conformer  shape                                  ΔE (kcal/mol)
1          H11-O1-N2-C3 -124°; O1-N2-C3-C4 -56°   0.00
2          H11-O1-N2-C3 130°; O1-N2-C3-C4 51°     0.14
3          H11-O1-N2-C3 -129°; O1-N2-C3-C4 -168°  0.20
4          H11-O1-N2-C3 126°; O1-N2-C3-C4 174°    0.34
5          H11-O1-N2-C3 -54°; O1-N2-C3-C4 -67°    4.22

**ON[C@@H]1N[C@@H](Oc2cscn2)CC[C@H]1/N=C/n1cncn1**

conformer  shape                                                                                                                                                        ΔE (kcal/mol)
1          H22-O1-N2-C3 -125°; O1-N2-C3-N4 -59°; N4-C5-O6-C7 -63°; C5-O6-C7-C8 169°; C13-C14-N15-C16 118°; N2 on C3 equatorial; O6 on C5 axial; N15 on C14 equatorial   0.00
2          H22-O1-N2-C3 85°; O1-N2-C3-N4 -62°; N4-C5-O6-C7 -68°; C5-O6-C7-C8 177°; C13-C14-N15-C16 -118°; hydrogen bond O1-H···N11 2.18 Å                               7.24
3          H22-O1-N2-C3 121°; O1-N2-C3-N4 173°; N4-C5-O6-C7 -71°; C5-O6-C7-C8 -174°; C13-C14-N15-C16 -132°                                                              8.40
4          H22-O1-N2-C3 -129°; O1-N2-C3-N4 75°; N4-C5-O6-C7 62°; C5-O6-C7-C8 -17°; C13-C14-N15-C16 -112°; N2 on C3 axial; O6 on C5 equatorial; N15 on C14 axial         9.11
5          H22-O1-N2-C3 88°; O1-N2-C3-N4 -75°; N4-C5-O6-C7 -161°; C5-O6-C7-C8 -174°; C13-C14-N15-C16 -111°; N2 on C3 equatorial; O6 on C5 axial; N15 on C14 equatorial  9.48

**ON[C@@H]1N[C@@H](Oc2cscn2)CC[C@H]1/N=C\n1cncn1**

conformer  shape                                                                                                                                                         ΔE (kcal/mol)
1          H22-O1-N2-C3 -110°; O1-N2-C3-N4 77°; N4-C5-O6-C7 -66°; C5-O6-C7-C8 177°; C13-C14-N15-C16 -92°; N2 on C3 equatorial; O6 on C5 axial; N15 on C14 equatorial     0.00
2          H22-O1-N2-C3 -120°; O1-N2-C3-N4 -68°; N4-C5-O6-C7 -65°; C5-O6-C7-C8 175°; C13-C14-N15-C16 -125°; N2 on C3 equatorial; O6 on C5 axial; N15 on C14 equatorial   1.71
3          H22-O1-N2-C3 -96°; O1-N2-C3-N4 -134°; N4-C5-O6-C7 -163°; C5-O6-C7-C8 -171°; C13-C14-N15-C16 -86°; N2 on C3 equatorial; O6 on C5 axial; N15 on C14 equatorial  6.31
4          H22-O1-N2-C3 -110°; O1-N2-C3-N4 -152°; N4-C5-O6-C7 -60°; C5-O6-C7-C8 164°; C13-C14-N15-C16 66°; N2 on C3 equatorial; O6 on C5 axial; N15 on C14 equatorial    6.87
5          H22-O1-N2-C3 -121°; O1-N2-C3-N4 -58°; N4-C5-O6-C7 -164°; C5-O6-C7-C8 -170°; C13-C14-N15-C16 73°; N2 on C3 equatorial; O6 on C5 axial; N15 on C14 equatorial   7.41